## Reaction thermochemistry (computed, isolated molecules, 298.15 K, machine-learned potential, ±0.7 kcal/mol)

reaction	reaction enthalpy (kcal/mol)
O=C(CO)C[N+](=O)[O-] + [H][H] = O=[N+]([O-])CC(O)CO	-20.3
O=C(CO)C[N+](=O)[O-] + CN = CN=C(CO)C[N+](=O)[O-] + O	-3.2
O=C(CO)C[N+](=O)[O-] + ClCl = O=C(C[N+](=O)[O-])C(O)Cl + Cl	-30.5
O=C(CO)C[N+](=O)[O-] + C = CC[N+](=O)[O-] + O=CCO	3.3
O=C(CO)C[N+](=O)[O-] + C#N = N#CC(O)(CO)C[N+](=O)[O-]	-13.2
O=C(CO)C[N+](=O)[O-] + NO = O=[N+]([O-])CC(CO)=NO + O	-13.2
O=C(CO)C[N+](=O)[O-] + 3 [H][H] = NCC(=O)CO + 2 O	-109.2
O=C(CO)C[N+](=O)[O-] + CO = COC(O)(CO)C[N+](=O)[O-]	-12.7
O=C(CO)Cc1ccc([N+](=O)[O-])cc1 + NO = O=[N+]([O-])c1ccc(CC(CO)=NO)cc1 + O	-9.8
O=C(CO)Cc1ccc([N+](=O)[O-])cc1 + ClCl = O=C(CO)Cc1ccc([N+](=O)[O-])c(Cl)c1 + Cl	-22.0
O=C(CO)Cc1ccc([N+](=O)[O-])cc1 = O=CC(=O)Cc1ccc([N+](=O)[O-])cc1 + [H][H]	23.5
O=C(CO)Cc1ccc([N+](=O)[O-])cc1 + C = CCc1ccc([N+](=O)[O-])cc1 + O=CCO	8.6
O=C(CO)Cc1ccc([N+](=O)[O-])cc1 + O = O=[N+]([O-])c1ccc(CC(O)(O)CO)cc1	-8.7
O=C(CO)Cc1ccc([N+](=O)[O-])cc1 + CO = COC(O)(CO)Cc1ccc([N+](=O)[O-])cc1	-11.0
O=C(CO)Cc1ccc([N+](=O)[O-])cc1 + O[N+](=O)[O-] = O=C(CO)Cc1ccc([N+](=O)[O-])c([N+](=O)[O-])c1 + O	-18.6
O=C(CO)Cc1ccc([N+](=O)[O-])cc1 + O[N+](=O)[O-] = O=C(CO)Cc1ccc([N+](=O)[O-])cc1[N+](=O)[O-] + O	-26.5
O=C(COC(F)(F)F)C(O)O + O = OC(O)C(O)(O)COC(F)(F)F	-11.5
O=C(COC(F)(F)F)C(O)O + ClCl = O=C(COC(F)(F)F)C(O)(O)Cl + Cl	-33.1
O=C(COC(F)(F)F)C(O)O + NO = ON=C(COC(F)(F)F)C(O)O + O	-11.6
O=C(COC(F)(F)F)C(O)O + CO = COC(O)(COC(F)(F)F)C(O)O	-14.2
O=C(COC(F)(F)F)C(O)O + [H][H] = OC(O)C(O)COC(F)(F)F	-22.0
O=C(COC(F)(F)F)C(O)O + CN = CN=C(COC(F)(F)F)C(O)O + O	-4.0
O=C(COC(F)(F)F)C(O)O = O=C(O)C(=O)COC(F)(F)F + [H][H]	6.7
O=C(COC(F)(F)F)C(O)O + C = CCOC(F)(F)F + O=CC(O)O	4.7
O=C(COC(F)(F)F)C(O)S + C = CCOC(F)(F)F + O=CC(O)S	4.1
O=C(COC(F)(F)F)C(O)S + CN = CN=C(COC(F)(F)F)C(O)S + O	-2.5
O=C(COC(F)(F)F)C(O)S = O=C(S)C(=O)COC(F)(F)F + [H][H]	14.3
O=C(COC(F)(F)F)C(O)S + [H][H] = OC(S)C(O)COC(F)(F)F	-19.2
O=C(COC(F)(F)F)C(O)S + ClCl = O=C(C(O)S)C(Cl)OC(F)(F)F + Cl	-24.2
O=C(COC(F)(F)F)C(O)S + NO = ON=C(COC(F)(F)F)C(O)S + O	-10.0
O=C(COC(F)(F)F)C(O)S + CO = COC(O)(COC(F)(F)F)C(O)S	-11.8
O=C(COC(F)(F)F)C(O)S + C#N = N#CC(O)(COC(F)(F)F)C(O)S	-12.6
O=C(C[N+](=O)[O-])C(O)C1CCC1 + O = O=[N+]([O-])CC(O)(O)C(O)C1CCC1	-10.7
O=C(C[N+](=O)[O-])C(O)C1CCC1 + [H][H] = O=[N+]([O-])CC(O)C(O)C1CCC1	-20.4
O=C(C[N+](=O)[O-])C(O)C1CCC1 + C = CC(O)C1CCC1 + O=CC[N+](=O)[O-]	9.9
O=C(C[N+](=O)[O-])C(O)C1CCC1 + ClCl = O=C(C[N+](=O)[O-])C(O)C1(Cl)CCC1 + Cl	-31.1
O=C(C[N+](=O)[O-])C(O)C1CCC1 + CN = CN=C(C[N+](=O)[O-])C(O)C1CCC1 + O	-2.5
O=C(C[N+](=O)[O-])C(O)C1CCC1 = O=C(C=C1CCC1)C[N+](=O)[O-] + O	7.7
O=C(C[N+](=O)[O-])C(O)C1CCC1 + C = CC(=O)C[N+](=O)[O-] + OCC1CCC1	6.2
O=C(C[N+](=O)[O-])C(O)C1CCC1 + [H][H] = CCCCC(O)C(=O)C[N+](=O)[O-]	-33.0
O=C(C[SiH3])C(O)S + ClCl = O=C(C(O)S)C([SiH3])Cl + Cl	-22.9
O=C(C[SiH3])C(O)S + C = CC(O)S + O=CC[SiH3]	9.3
O=C(C[SiH3])C(O)S + C = CC[SiH3] + O=CC(O)S	12.7
O=C(C[SiH3])C(O)S + ClCl = O=C(C[SiH3])C(O)(S)Cl + Cl	-29.0
O=C(C[SiH3])C(O)S = O=C(S)C(=O)C[SiH3] + [H][H]	13.1
O=C(C[SiH3])C(O)S + CO = COC(O)(C[SiH3])C(O)S	-8.9
O=C(C[SiH3])C(O)S + O = OC(S)C(O)(O)C[SiH3]	-5.3
O=C(C[SiH3])C(O)S + [H][H] = OC(S)C(O)C[SiH3]	-13.7
O=C(Cc1ccc(Cl)cc1)C(O)Br + O[N+](=O)[O-] = O=C(Cc1ccc(Cl)cc1[N+](=O)[O-])C(O)Br + O	-27.7
O=C(Cc1ccc(Cl)cc1)C(O)Br + ClCl = O=C(C(O)Br)C(Cl)c1ccc(Cl)cc1 + Cl	-24.9
O=C(Cc1ccc(Cl)cc1)C(O)Br + Cl = O=C(Cc1ccc(Cl)cc1)C(O)Cl + Br	2.4
O=C(Cc1ccc(Cl)cc1)C(O)Br + CN = CN=C(Cc1ccc(Cl)cc1)C(O)Br + O	-3.1
O=C(Cc1ccc(Cl)cc1)C(O)Br + ClCl = O=C(Cc1ccc(Cl)cc1Cl)C(O)Br + Cl	-29.4
O=C(Cc1ccc(Cl)cc1)C(O)Br + C = CCc1ccc(Cl)cc1 + O=CC(O)Br	10.5
O=C(Cc1ccc(Cl)cc1)C(O)Br + C = CC(=O)C(O)Br + Cc1ccc(Cl)cc1	2.2
O=C(Cc1ccc(Cl)cc1)C(O)Br + NO = ON=C(Cc1ccc(Cl)cc1)C(O)Br + O	-10.3
O=C(Cc1ccc([N+](=O)[O-])cc1)C(O)C1CC1 + NO = O=[N+]([O-])c1ccc(CC(=NO)C(O)C2CC2)cc1 + O	-10.7
O=C(Cc1ccc([N+](=O)[O-])cc1)C(O)C1CC1 + ClCl = O=C(Cc1ccc([N+](=O)[O-])cc1)C(O)(Cl)C1CC1 + Cl	-34.7
O=C(Cc1ccc([N+](=O)[O-])cc1)C(O)C1CC1 + ClCl = O=C(Cc1ccc([N+](=O)[O-])c(Cl)c1)C(O)C1CC1 + Cl	-21.9
O=C(Cc1ccc([N+](=O)[O-])cc1)C(O)C1CC1 = O=C(Cc1ccc([N+](=O)[O-])cc1)C(=O)C1CC1 + [H][H]	15.7
O=C(Cc1ccc([N+](=O)[O-])cc1)C(O)C1CC1 + CN = CN=C(Cc1ccc([N+](=O)[O-])cc1)C(O)C1CC1 + O	-1.7
O=C(Cc1ccc([N+](=O)[O-])cc1)C(O)C1CC1 + 3 [H][H] = Nc1ccc(CC(=O)C(O)C2CC2)cc1 + 2 O	-110.2
O=C(Cc1ccc([N+](=O)[O-])cc1)C(O)C1CC1 + ClCl = O=C(Cc1ccc([N+](=O)[O-])cc1)C(O)C1CC1Cl + Cl	-27.1
O=C(Cc1ccc([N+](=O)[O-])cc1)C(O)C1CC1 + O = O=[N+]([O-])c1ccc(CC(O)(O)C(O)C2CC2)cc1	-8.8